Heats of reaction (calculated, gas phase, 298.15 K, ±0.04 eV)

{"reaction": "O=Cc1cc2cccc(-c3ccccc3)c2[nH]1 + chlorine, ClCl ⇌ O=Cc1cc2ccc(Cl)c(-c3ccccc3)c2[nH]1 + hydrogen chloride, Cl", "delta_h_ev": -1.194, "gibbs_energy_of_reaction_ev": -1.179, "log10_k": 19.9}
{"reaction": "O=Cc1cc2cccc(-c3ccccc3)c2[nH]1 + nitric acid, O[N+](=O)[O-] ⇌ O=Cc1[nH]c2c(-c3ccccc3)cccc2c1[N+](=O)[O-] + water, O", "delta_h_ev": -1.204, "gibbs_energy_of_reaction_ev": -1.133, "log10_k": 19.1}
{"reaction": "O=Cc1cc2cccc(-c3ccccc3)c2[nH]1 + methane, C ⇌ formaldehyde, C=O + Cc1cc2cccc(-c3ccccc3)c2[nH]1", "delta_h_ev": 0.609, "gibbs_energy_of_reaction_ev": 0.531, "log10_k": -9.0}
{"reaction": "O=Cc1cc2cccc(-c3ccccc3)c2[nH]1 + chlorine, ClCl ⇌ O=Cc1cc2cc(Cl)cc(-c3ccccc3)c2[nH]1 + hydrogen chloride, Cl", "delta_h_ev": -1.257, "gibbs_energy_of_reaction_ev": -1.238, "log10_k": 20.9}
{"reaction": "COC(=O)Cc1cc(Br)nc(N(C)C2CCCCC2)c1B(O)O + chlorine, ClCl ⇌ COC(=O)Cc1cc(Br)nc(N(C)C2CCC(Cl)CC2)c1B(O)O + hydrogen chloride, Cl", "delta_h_ev": -1.369, "gibbs_energy_of_reaction_ev": -1.348, "log10_k": 22.8}
{"reaction": "COC(=O)Cc1cc(Br)nc(N(C)C2CCCCC2)c1B(O)O + water, O ⇌ CN(c1nc(Br)cc(CC(=O)O)c1B(O)O)C1CCCCC1 + methanol, CO", "delta_h_ev": 0.207, "gibbs_energy_of_reaction_ev": 0.123, "log10_k": -2.1}
{"reaction": "COC(=O)Cc1cc(Br)nc(N(C)C2CCCCC2)c1B(O)O + methane, C ⇌ methyl acetate, COC(C)=O + Cc1cc(Br)nc(N(C)C2CCCCC2)c1B(O)O", "delta_h_ev": 0.073, "gibbs_energy_of_reaction_ev": -0.113, "log10_k": 1.9}
{"reaction": "COC(=O)Cc1cc(Br)nc(N(C)C2CCCCC2)c1B(O)O + hydrogen chloride, Cl ⇌ COC(=O)Cc1cc(Cl)nc(N(C)C2CCCCC2)c1B(O)O + hydrogen bromide, Br", "delta_h_ev": 0.127, "gibbs_energy_of_reaction_ev": 0.108, "log10_k": -1.8}
{"reaction": "O=C1C=CCC(CCO)C1 ⇌ O=CCC1CC=CC(=O)C1 + hydrogen, [H][H]", "delta_h_ev": 0.712, "gibbs_energy_of_reaction_ev": 0.340, "log10_k": -5.8}
{"reaction": "O=C1C=CCC(CCO)C1 + hydrogen chloride, Cl ⇌ O=C1CC(Cl)CC(CCO)C1", "delta_h_ev": -0.503, "gibbs_energy_of_reaction_ev": -0.034, "log10_k": 0.6}
{"reaction": "O=C1C=CCC(CCO)C1 + chlorine, ClCl ⇌ O=C1C=CCC(CCO)C1Cl + hydrogen chloride, Cl", "delta_h_ev": -1.264, "gibbs_energy_of_reaction_ev": -1.225, "log10_k": 20.7}
{"reaction": "O=C1C=CCC(CCO)C1 + water, O ⇌ OCCC1CC=CC(O)(O)C1", "delta_h_ev": -0.083, "gibbs_energy_of_reaction_ev": 0.428, "log10_k": -7.2}